**Conformers of C=C(F)C[C@H](Br)[C@@H]1CCSCCN1 (computed, isolated molecules, atoms numbered as in the SMILES, hydrogens last, machine-learned potential, ±0.4 kJ/mol)**

conformer: shape | energy above the lowest (kJ/mol)
- 1: C1-C2-C4-C5 -120°; C2-C4-C5-Br6 -176°; C4-C5-C7-C8 -170° | 0.00
- 2: C1-C2-C4-C5 122°; C2-C4-C5-Br6 -62°; C4-C5-C7-C8 -55° | 4.10
- 3: C1-C2-C4-C5 -123°; C2-C4-C5-Br6 -175°; C4-C5-C7-C8 -166° | 5.31
- 4: C1-C2-C4-C5 9°; C2-C4-C5-Br6 -166°; C4-C5-C7-C8 -169° | 7.15
- 5: C1-C2-C4-C5 -108°; C2-C4-C5-Br6 65°; C4-C5-C7-C8 -54° | 7.54